## Computed geometry (gas phase, Å, at the energy minimum)

20
C6H11NO2
H -1.141 -0.690 -0.520
C -0.774 -0.037 1.504
C 0.215 1.182 -1.666
H -0.137 0.614 -2.528
C -0.942 1.456 -0.677
O -0.981 -1.797 3.093
H 0.881 -1.737 0.684
C 0.800 0.236 -0.597
N 1.473 -1.013 -0.897
C -0.610 0.111 0.007
H 2.447 -0.879 -1.130
H -1.798 0.175 1.806
H 1.430 0.802 0.091
C -0.437 -1.398 2.098
H -1.942 1.586 -1.081
H 1.032 -1.482 -1.678
H -0.707 2.293 -0.019
O 0.508 -2.134 1.501
H -0.140 0.695 2.012
H 0.823 2.017 -2.005
SMILES: N[C@H]1CC[C@@H]1CC(=O)O